Reaction thermochemistry, computed (gas phase, 298.15 K, from a machine-learned potential, ±0.6 kcal/mol)

| reaction | type | reaction enthalpy (kcal/mol) | ΔG (kcal/mol) |
| --- | --- | --- | --- |
| C#CC1CSCS1 + chlorine, ClCl → C#CC1CSC(Cl)S1 + hydrogen chloride, Cl | chlorination of a saturated carbon | -27.5 | -27.0 |
| C#CC1CSCS1 + chlorine, ClCl → C#CC1SCSC1Cl + hydrogen chloride, Cl | chlorination of a saturated carbon | -27.5 | -26.9 |
| O=[N+]([O-])CNCS + chlorine, ClCl → O=[N+]([O-])CNC(S)Cl + hydrogen chloride, Cl | chlorination of a saturated carbon | -28.1 | -27.3 |
| O=[N+]([O-])CNCS + chlorine, ClCl → O=[N+]([O-])C(Cl)NCS + hydrogen chloride, Cl | chlorination of a saturated carbon | -24.8 | -24.4 |
| C#CCCCN=[N+]=[N-] + acetylene, C#C → C#CCCCn1ccnn1 | addition of acetylene to the azide | -67.1 | -54.2 |
| C#CCCCN=[N+]=[N-] + methane, C → acetylene, C#C + CCCCN=[N+]=[N-] | exchange of groups with methane | 7.6 | 7.5 |
| O=CCCC(F)Cl + methane, C → CCCC=O + FCCl | exchange of groups with methane | 9.0 | 6.4 |
| O=CCCC(F)Cl + methanol, CO → COC(O)CCC(F)Cl | addition of methanol to the carbonyl group | -11.2 | 1.3 |